Electron affinities of radicals (calculated, isolated molecules, 298.15 K, from a machine-learned potential, ±2 kJ/mol):

| radical | anion | electron affinity (kJ/mol) |
| --- | --- | --- |
| CC(=O)NC#CCC[NH] | CC(=O)NC#CCC[NH-] | 110.6 |
| [CH2]C(=O)NCC#CCO | [CH2-]C(=O)NCC#CCO | 191.8 |
| CC(C)(C)C#CC[O] | CC(C)(C)C#CC[O-] | 195.8 |
| [CH2]C(=O)NC#CCCN | [CH2-]C(=O)NC#CCCN | 198.8 |
| CC(C)(C)CC#CC[O] | CC(C)(C)CC#CC[O-] | 201.3 |
| CC(=O)NCC#CC[O] | CC(=O)NCC#CC[O-] | 251.4 |
| CC(=O)[N]C#CCCN | CC(=O)[N-]C#CCCN | 274.5 |
| CC(=O)[N]CC#CCO | CC(=O)[N-]CC#CCO | 291.2 |